**Bond strengths, computed (isolated molecules, 298.15 K, ±0.4 kcal/mol)**

OCC(Cl)B(O)O

bond	radicals formed	bond dissociation enthalpy (kcal/mol)
B-O	O[B]C(Cl)CO + [OH]	150.2
O-H	[O]B(O)C(Cl)CO + [H]	117.1
O-H	[O]CC(Cl)B(O)O + [H]	107.5
C-B	OC[CH]Cl + O[B]O	103.6
C-O	[OH] + [CH2]C(Cl)B(O)O	96.0
C-H	O[CH]C(Cl)B(O)O + [H]	94.6
C-H	OC[C](Cl)B(O)O + [H]	92.1
C-C	[CH2]O + OB(O)[CH]Cl	80.5
C-Cl	OC[CH]B(O)O + [Cl]	79.2

OCC(Cl)C(F)(F)F

bond	radicals formed	bond dissociation enthalpy (kcal/mol)
C-F	OCC(Cl)[C](F)F + [F]	124.6
O-H	[O]CC(Cl)C(F)(F)F + [H]	107.6
C-H	OC[C](Cl)C(F)(F)F + [H]	99.4
C-H	O[CH]C(Cl)C(F)(F)F + [H]	94.7
C-C	OC[CH]Cl + F[C](F)F	94.6
C-O	[OH] + [CH2]C(Cl)C(F)(F)F	94.5
C-C	[CH2]O + FC(F)(F)[CH]Cl	86.7
C-Cl	OC[CH]C(F)(F)F + [Cl]	83.6